# Computed deprotonation enthalpies (gas phase, 298.15 K, machine-learned potential, ±2 kJ/mol)

## CN=CCC(=O)O

ion formed: atom | deprotonation enthalpy (kJ/mol)
CN=CCC(=O)[O-]: O | 1424.1
CN=C[CH-]C(=O)O: C | 1430.6

## COC(=O)c1cccc(C(=O)O)c1C#N

COC(=O)c1cccc(C(=O)[O-])c1C#N: O | 1375.2

## CCc1cccnc1C(N)=O

CCc1cccnc1C([NH-])=O: N | 1507.0

## O=S(=O)(CCl)NCCl

O=S(=O)([CH-]Cl)NCCl: C | 1482.1

## CN(C=CCC(=O)O)C[SiH3]

CN(C=CCC(=O)[O-])C[SiH3]: O | 1439.2
CN(C=C[CH-]C(=O)O)C[SiH3]: C | 1480.6